Molecules relaxed and distorted, calculated positions (nm). Atoms in the order of the SMILES, hydrogens last

## N=C(O)CCCl

82.7 kJ/mol higher:
12
positions
N -0.1490 0.0223 0.1432
C -0.0996 0.0019 0.0377
O -0.1597 0.0477 -0.0795
C 0.0285 -0.0742 0.0087
C 0.1328 0.0216 -0.0708
Cl 0.1827 0.1584 0.0337
H -0.1001 -0.0242 0.2201
H -0.2307 0.0890 -0.0465
H 0.0160 -0.1550 -0.0618
H 0.0776 -0.1090 0.0897
H 0.0822 0.0636 -0.1623
H 0.2259 -0.0308 -0.0947

Relaxed:
12
positions
N -0.1539 0.0140 0.1445
C -0.0967 -0.0006 0.0326
O -0.1542 0.0492 -0.0790
C 0.0324 -0.0701 0.0009
C 0.1310 0.0199 -0.0712
Cl 0.1797 0.1567 0.0324
H -0.0985 -0.0269 0.2190
H -0.2351 0.0930 -0.0501
H 0.0103 -0.1547 -0.0646
H 0.0764 -0.1084 0.0927
H 0.0871 0.0622 -0.1609
H 0.2217 -0.0342 -0.0963

## CO[C@](O)(CC1CC1)C(F)F

Relaxed:
23
positions
C -0.1650 -0.0943 -0.2168
O -0.0555 -0.0908 -0.1264
C -0.0809 -0.0313 -0.0020
O -0.1249 0.1011 -0.0151
C 0.0489 -0.0422 0.0769
C 0.1597 0.0372 0.0131
C 0.2761 0.0800 0.0971
C 0.1775 0.1831 0.0492
C -0.1971 -0.1012 0.0691
F -0.1762 -0.2349 0.0710
F -0.2051 -0.0596 0.1977
H -0.2166 0.0016 -0.2199
H -0.1229 -0.1158 -0.3144
H -0.2351 -0.1737 -0.1906
H -0.0468 0.1552 -0.0306
H 0.0309 -0.0063 0.1783
H 0.0759 -0.1477 0.0826
H 0.1819 0.0104 -0.0892
H 0.2737 0.0542 0.2019
H 0.3740 0.0793 0.0520
H 0.2096 0.2516 -0.0279
H 0.1108 0.2251 0.1232
H -0.2927 -0.0809 0.0210

755.7 kJ/mol higher:
23
positions
C -0.1570 -0.0954 -0.2077
O -0.0427 -0.1021 -0.1300
C -0.0742 -0.0289 -0.0082
O -0.1269 0.0845 -0.0141
C 0.0521 -0.0467 0.0882
C 0.1404 0.0405 0.0254
C 0.2696 0.0834 0.1190
C 0.1773 0.1892 0.0401
C -0.1951 -0.0835 0.0739
F -0.1676 -0.2238 0.0719
F -0.2046 -0.0482 0.1968
H -0.2017 0.0112 -0.2102
H -0.1249 -0.1295 -0.3278
H -0.2360 -0.1719 -0.1956
H -0.0412 0.1646 -0.0399
H 0.0289 0.0207 0.1591
H 0.0648 -0.1551 0.0935
H 0.1746 0.0220 -0.0943
H 0.2799 0.0478 0.2013
H 0.3838 0.0876 0.0417
H 0.2080 0.2532 -0.0334
H 0.1139 0.2312 0.1227
H -0.2931 -0.0929 0.0272

## C#CCCSCc1ccc(C)cc1

53.8 kJ/mol higher:
27
positions
C 0.2881 -0.2577 -0.2527
C 0.2948 -0.1650 -0.1759
C 0.3005 -0.0556 -0.0791
C 0.2319 -0.1020 0.0551
S 0.2367 0.0367 0.1761
C 0.1302 0.1646 0.1026
C -0.0086 0.1166 0.0727
C -0.0523 0.1029 -0.0587
C -0.1809 0.0571 -0.0866
C -0.2688 0.0239 0.0160
C -0.4067 -0.0277 -0.0139
C -0.2245 0.0379 0.1478
C -0.0963 0.0828 0.1758
H 0.2829 -0.3384 -0.3214
H 0.4043 -0.0320 -0.0560
H 0.2565 0.0337 -0.1237
H 0.2708 -0.1800 0.0948
H 0.1217 -0.1133 0.0291
H 0.1773 0.2051 0.0131
H 0.1291 0.2436 0.1777
H 0.0140 0.1289 -0.1403
H -0.2131 0.0477 -0.1895
H -0.4440 0.0119 -0.1080
H -0.4768 -0.0003 0.0649
H -0.4065 -0.1366 -0.0215
H -0.2915 0.0134 0.2291
H -0.0633 0.0915 0.2785

Relaxed:
27
positions
C 0.2881 -0.2577 -0.2527
C 0.2948 -0.1650 -0.1759
C 0.3005 -0.0556 -0.0791
C 0.2265 -0.0914 0.0498
S 0.2367 0.0367 0.1761
C 0.1302 0.1646 0.1026
C -0.0086 0.1166 0.0727
C -0.0523 0.1029 -0.0587
C -0.1809 0.0571 -0.0866
C -0.2688 0.0239 0.0160
C -0.4067 -0.0277 -0.0139
C -0.2245 0.0379 0.1478
C -0.0963 0.0828 0.1758
H 0.2829 -0.3384 -0.3214
H 0.4043 -0.0320 -0.0560
H 0.2565 0.0337 -0.1237
H 0.2708 -0.1800 0.0948
H 0.1217 -0.1133 0.0291
H 0.1773 0.2051 0.0131
H 0.1291 0.2436 0.1777
H 0.0140 0.1289 -0.1403
H -0.2131 0.0477 -0.1895
H -0.4440 0.0119 -0.1080
H -0.4768 -0.0003 0.0649
H -0.4065 -0.1366 -0.0215
H -0.2915 0.0134 0.2291
H -0.0633 0.0915 0.2785

## C=C[C@H](OC(=O)COc1ccccc1)N(C)C

Relaxed:
34
positions
C -0.3093 -0.2969 -0.1055
C -0.2424 -0.2035 -0.0386
C -0.1449 -0.1124 -0.1058
O -0.0177 -0.1321 -0.0309
C 0.0926 -0.1536 -0.1016
O 0.1002 -0.1608 -0.2217
C 0.2143 -0.1748 -0.0125
O 0.2017 -0.1235 0.1177
C 0.1924 0.0121 0.1302
C 0.1602 0.0586 0.2577
C 0.1486 0.1948 0.2805
C 0.1688 0.2859 0.1768
C 0.2009 0.2388 0.0504
C 0.2130 0.1019 0.0260
N -0.1832 0.0240 -0.1068
C -0.1981 0.0855 0.0243
C -0.1006 0.1059 -0.1943
H -0.2955 -0.3100 -0.2121
H -0.3796 -0.3620 -0.0559
H -0.2555 -0.1922 0.0683
H -0.1263 -0.1444 -0.2079
H 0.3013 -0.1350 -0.0647
H 0.2275 -0.2822 -0.0011
H 0.1446 -0.0134 0.3366
H 0.1236 0.2301 0.3794
H 0.1593 0.3920 0.1947
H 0.2165 0.3080 -0.0310
H 0.2377 0.0682 -0.0736
H -0.2657 0.0270 0.0861
H -0.2419 0.1843 0.0110
H -0.1025 0.0966 0.0767
H -0.0921 0.0584 -0.2918
H 0.0001 0.1218 -0.1541
H -0.1481 0.2031 -0.2063

267.7 kJ/mol higher:
34
positions
C -0.3029 -0.2998 -0.1063
C -0.2434 -0.1956 -0.0365
C -0.1419 -0.1057 -0.1018
O -0.0171 -0.1300 -0.0285
C 0.0975 -0.1575 -0.1070
O 0.1005 -0.1593 -0.2201
C 0.2048 -0.1823 -0.0110
O 0.2039 -0.1255 0.1166
C 0.1939 0.0107 0.1322
C 0.1610 0.0622 0.2632
C 0.1493 0.1960 0.2792
C 0.1629 0.2888 0.1731
C 0.1961 0.2350 0.0560
C 0.2064 0.1025 0.0199
N -0.1807 0.0163 -0.1067
C -0.1981 0.0858 0.0293
C -0.1069 0.1067 -0.1938
H -0.2998 -0.3112 -0.2145
H -0.3777 -0.3677 -0.0537
H -0.2542 -0.1904 0.0709
H -0.1274 -0.1431 -0.2073
H 0.3068 -0.1315 -0.0661
H 0.2221 -0.2834 -0.0014
H 0.1414 -0.0181 0.3420
H 0.1241 0.2287 0.3841
H 0.1611 0.3973 0.1871
H 0.2189 0.3042 -0.0296
H 0.2393 0.0722 -0.0725
H -0.2698 0.0274 0.0806
H -0.2417 0.1888 0.0105
H -0.1049 0.0987 0.0763
H -0.0931 0.0610 -0.2852
H 0.0035 0.1254 -0.1509
H -0.1455 0.2017 -0.2049